## Bond dissociation enthalpy by substituent, calculated (gas phase, 298.15 K, ±0.5 kcal/mol)

substituent: molecule; product; bond dissociation enthalpy (kcal/mol)
formyl: CC(C)(C)c1ccc2ccc(C=O)cc2n1; CC(C)(C)c1ccc2c[c]c(C=O)cc2n1 + [H]; 114.9
carbamoyl: CC(C)(C)c1ccc2ccc(C(N)=O)cc2n1; CC(C)(C)c1ccc2c[c]c(C(N)=O)cc2n1 + [H]; 112.2
trifluoromethyl: CC(C)(C)c1ccc2ccc(C(F)(F)F)cc2n1; CC(C)(C)c1ccc2c[c]c(C(F)(F)F)cc2n1 + [H]; 114.5
chloro: CC(C)(C)c1ccc2ccc(Cl)cc2n1; CC(C)(C)c1ccc2c[c]c(Cl)cc2n1 + [H]; 114.8
aminomethyl: CC(C)(C)c1ccc2ccc(CN)cc2n1; CC(C)(C)c1ccc2c[c]c(CN)cc2n1 + [H]; 112.8
nitro: CC(C)(C)c1ccc2ccc([N+](=O)[O-])cc2n1; CC(C)(C)c1ccc2c[c]c([N+](=O)[O-])cc2n1 + [H]; 115.8
vinyl: C=Cc1ccc2ccc(C(C)(C)C)nc2c1; C=Cc1[c]cc2ccc(C(C)(C)C)nc2c1 + [H]; 112.4
mercapto: CC(C)(C)c1ccc2ccc(S)cc2n1; CC(C)(C)c1ccc2c[c]c(S)cc2n1 + [H]; 113.4

methoxy: COCNC(=O)NCS(C)(=O)=O; CO[CH]NC(=O)NCS(C)(=O)=O + [H]; 97.0
hydroxymethyl: CS(=O)(=O)CNC(=O)NCCO; CS(=O)(=O)CNC(=O)N[CH]CO + [H]; 95.0
vinyl: C=CCNC(=O)NCS(C)(=O)=O; C=C[CH]NC(=O)NCS(C)(=O)=O + [H]; 79.9
chloro: CS(=O)(=O)CNC(=O)NCCl; CS(=O)(=O)CNC(=O)N[CH]Cl + [H]; 96.4
nitro: CS(=O)(=O)CNC(=O)NC[N+](=O)[O-]; CS(=O)(=O)CNC(=O)N[CH][N+](=O)[O-] + [H]; 89.9
dimethylamino: CN(C)CNC(=O)NCS(C)(=O)=O; CN(C)[CH]NC(=O)NCS(C)(=O)=O + [H]; 93.0
cyano: CS(=O)(=O)CNC(=O)NCC#N; CS(=O)(=O)CNC(=O)N[CH]C#N + [H]; 85.6
phenyl: CS(=O)(=O)CNC(=O)NCc1ccccc1; CS(=O)(=O)CNC(=O)N[CH]c1ccccc1 + [H]; 84.3

amino: CC(C)(C)CC(N)(N)O; CC(C)(C)[CH]C(N)(N)O + [H]; 98.1
methoxymethyl: COCC(N)(O)CC(C)(C)C; COCC(N)(O)[CH]C(C)(C)C + [H]; 98.4
4-cyanophenyl: CC(C)(C)CC(N)(O)c1ccc(C#N)cc1; CC(C)(C)[CH]C(N)(O)c1ccc(C#N)cc1 + [H]; 98.2
carbamoyl: CC(C)(C)CC(N)(O)C(N)=O; CC(C)(C)[CH]C(N)(O)C(N)=O + [H]; 98.9
H: CC(C)(C)CC(N)O; CC(C)(C)[CH]C(N)O + [H]; 98.9
mercapto: CC(C)(C)CC(N)(O)S; CC(C)(C)[CH]C(N)(O)S + [H]; 97.6